## Geometry, calculated (isolated molecules, Å, at the energy minimum)

22
C8H11NO2
H 1.1373 1.4530 -0.2818
C 0.3058 1.1438 0.3434
C -0.1601 4.1371 2.4426
O 0.2655 5.3949 2.7275
H -1.0394 -2.6003 -0.4904
C 0.2544 -1.0157 -0.8103
C 0.3463 3.3231 1.5061
H -0.5090 -4.7552 -3.1231
H 0.9986 5.6149 2.1468
H 1.1763 3.6616 0.8937
C -0.1723 1.9950 1.2725
H -1.0040 1.6768 1.8938
C 0.2543 -3.1337 -1.9913
N -0.2607 -2.2875 -1.0419
H -1.0661 -0.4882 0.7390
H -1.3956 -4.4998 -1.6040
O 1.1934 -2.8231 -2.6960
C -0.2301 -0.1775 0.1194
H 1.0834 -0.7653 -1.4554
H -0.9850 3.8458 3.0771
C -0.4156 -4.4815 -2.0764
H 0.2225 -5.2183 -1.5914
SMILES: CC(=O)N/C=C/C=C/C=C/O

22
C8H11NO2
O -1.8159 -1.6398 -4.7464
O 1.1244 0.5877 3.8576
C 0.3893 0.2509 1.2048
H 1.3017 2.1060 1.1075
C -0.6358 -1.0267 -0.6113
H 0.2841 0.9306 -0.7833
C 0.0452 0.1319 -0.0876
H 1.3438 3.3894 3.9369
C -0.9864 -1.1706 -1.9059
C 1.3850 1.4601 3.0548
H 0.1754 -0.5091 1.9419
H 2.4867 3.2781 2.5891
H 2.8576 2.5180 4.1524
N 1.0532 1.3548 1.7261
H -0.8702 -1.8223 0.0886
C -2.0178 -2.5075 -3.7203
C 2.0692 2.7461 3.4415
C -1.6617 -2.3317 -2.4378
H -2.5190 -3.4009 -4.0578
H -1.3704 -0.8558 -4.4168
H -0.7370 -0.3542 -2.5791
H -1.9013 -3.1349 -1.7551
SMILES: CC(=O)N/C=C/C=C/C=C\O

22
C8H11NO2
H -2.1072 2.1034 3.2848
C -1.8847 1.2230 2.6977
H -1.2060 -1.0154 1.9229
H 3.3827 -2.0833 -2.5742
C -1.9890 0.6576 0.2535
O -0.7569 -0.9025 2.7691
C 1.7198 -0.7698 -2.5447
C -2.5602 1.0583 1.4091
O 0.9785 -1.0023 -3.4766
C 3.2060 -1.0096 -2.6062
H 1.9121 -0.1114 -0.6054
H 0.1035 0.6594 0.8638
H 3.7492 -0.5382 -1.7900
N 1.2545 -0.2862 -1.3444
H -0.6531 0.4669 4.2487
C -1.0907 0.3095 3.2744
C -0.5747 0.4205 0.0522
H -2.6253 0.5349 -0.6152
H -3.6186 1.2899 1.3897
C -0.0933 -0.0599 -1.1057
H -0.7241 -0.3077 -1.9471
H 3.5775 -0.6372 -3.5563
SMILES: CC(=O)N/C=C/C=C\C=C/O

26
C9H13FN2O
H 0.1429 0.3637 -2.9555
C -2.4223 0.0515 -0.6304
O 0.7852 0.1866 1.2605
H -1.9961 -1.2663 1.8183
H -1.6500 1.5965 -1.8988
C -0.1999 0.2024 0.3050
H 3.0876 -0.9813 2.0798
F -1.7957 1.8568 0.7715
H -3.4233 0.4712 -0.5280
H -2.5165 -1.0374 -0.6248
H 4.4563 0.2660 -0.1795
H -1.5379 0.1819 2.7265
C -1.6238 0.4659 0.6039
H 4.2220 -1.3152 -0.0059
N 1.7277 -0.2799 -0.7097
C 1.9082 -0.1079 0.5598
H 3.3296 0.7344 1.8761
H -0.5230 -1.1837 -2.4676
C -2.1107 -0.1856 1.8782
C -0.4045 -0.1412 -2.1599
C -1.7722 0.5128 -1.9354
C 3.1897 -0.1978 1.3278
H -3.1618 0.0540 2.0286
H -2.4336 0.2893 -2.7717
C 0.3606 -0.0758 -0.8869
N 4.3615 -0.4609 0.5179
SMILES: C[C@]1(F)CCCc2nc(CN)oc21

23
C8H14O
C 0.7449 -1.4739 -0.1342
H 0.3593 -3.5086 0.4267
C -0.8699 1.9623 -0.6708
H 0.8019 3.2285 -0.0174
H -1.3217 2.4497 -1.5329
C -0.1449 -2.5390 0.4706
H 2.2657 0.9142 0.1680
C 0.2410 -0.0676 0.0541
C -0.9402 0.4314 -0.7595
H -0.3406 -2.2995 1.5205
H -1.4089 2.3112 0.2096
C 0.6262 2.2838 -0.5333
H 1.0897 2.3547 -1.5195
O -1.3626 -2.5827 -0.2656
H 1.0024 0.0268 2.1286
H -0.3510 1.1984 1.8116
C 0.4373 0.5865 1.3961
C 1.1987 1.0891 0.1956
H -1.9292 -3.2468 0.1287
H -1.8914 0.0298 -0.4153
H 0.8691 -1.6874 -1.1992
H -0.8064 0.1013 -1.7928
H 1.7305 -1.5623 0.3303
SMILES: OCC[C@]12CCC[C@H]1C2